# Computed reaction thermochemistry (gas phase, 298.15 K, from a machine-learned potential, ±3 kJ/mol)

reaction: type | reaction enthalpy (kJ/mol) | ΔG (kJ/mol)
CC(=O)c1cncc(C(C)=O)c1 + hydrogen ([H][H]) → CC(=O)c1cncc(C(C)O)c1: hydrogenation of the C=O bond | -54 | -17
CC(=O)c1cncc(C(C)=O)c1 + methanol (CO) → COC(C)(O)c1cncc(C(C)=O)c1: addition of methanol to the carbonyl group | -33 | 22
CC(=O)c1cncc(C(C)=O)c1 + methane (C) → CC(=O)c1cncc(C)c1 + acetaldehyde (CC=O): exchange of groups with methane | 36 | 24
CC(=O)c1cncc(C(C)=O)c1 + water (O) → CC(=O)c1cncc(C(C)(O)O)c1: hydration of the carbonyl group | -15 | 35
CC(=O)c1cncc(C(C)=O)c1 + methylamine (CN) → CN=C(C)c1cncc(C(C)=O)c1 + water (O): imine formation with methylamine | -4 | 1
CC(=O)c1cncc(C(C)=O)c1 + hydrogen cyanide (C#N) → CC(=O)c1cncc(C(C)(O)C#N)c1: addition of hydrogen cyanide to the carbonyl group | -28 | 21
CC(=O)c1cncc(C(C)=O)c1 + chlorine (ClCl) → CC(=O)c1cnc(Cl)c(C(C)=O)c1 + hydrogen chloride (Cl): chlorination of the aromatic ring | -111 | -109
CC(=O)c1cncc(C(C)=O)c1 + chlorine (ClCl) → CC(=O)c1cncc(C(C)=O)c1Cl + hydrogen chloride (Cl): chlorination of the aromatic ring | -85 | -81